Reaction enthalpies from bond strengths (computed, gas phase, 298.15 K, bond dissociation enthalpies in kJ/mol, ±2 kJ/mol)

C#CCC(C#N)Cc1ccncc1 + CCl → C + C#CCC(C#N)Cc1ccncc1Cl; broken H-C in C#CCC(C#N)Cc1ccncc1 474.9, C-Cl in CCl 349.7; formed H-C in C 438.0, C-Cl in C#CCC(C#N)Cc1ccncc1Cl 406.6; ΔH 824.6 - 844.6 = -20.0 kJ/mol

C=C(C)C(C#N)CC#N + ClCl → N#CCCl + C=C(C)C(Cl)C#N; broken C-C in C=C(C)C(C#N)CC#N 255.4, Cl-Cl in ClCl 242.0; formed C-Cl in N#CCCl 297.3, C-Cl in C=C(C)C(Cl)C#N 250.9; ΔH 497.4 - 548.2 = -50.8 kJ/mol

C=CC(C#N)CBr + S → C=CC(S)CBr + C#N; broken C-C in C=CC(C#N)CBr 425.3, S-H in S 380.5; formed C-S in C=CC(S)CBr 243.5, C-H in C#N 528.3; ΔH 805.8 - 771.8 = 34.0 kJ/mol